**Calculated conformers (gas phase, atoms numbered as in the SMILES, hydrogens last, machine-learned potential, ±0.4 kJ/mol)**

COC[C@@H]1CC[C@H](CC(C)=O)C1=O:

conformer	shape	relative energy (kJ/mol)
1	C1-O2-C3-C4 176°; O2-C3-C4-C5 54°; C6-C7-C8-C9 170°; C7-C8-C9-C10 138°	0.00
2	C1-O2-C3-C4 177°; O2-C3-C4-C5 -69°; C6-C7-C8-C9 -66°; C7-C8-C9-C10 -174°	0.14
3	C1-O2-C3-C4 179°; O2-C3-C4-C5 -68°; C6-C7-C8-C9 74°; C7-C8-C9-C10 -174°	3.70
4	C1-O2-C3-C4 -79°; O2-C3-C4-C5 -67°; C6-C7-C8-C9 -65°; C7-C8-C9-C10 -177°	3.72
5	C1-O2-C3-C4 -71°; O2-C3-C4-C5 -62°; C6-C7-C8-C9 74°; C7-C8-C9-C10 -175°	6.59

C#CCCNC(=O)CN:

conformer	shape	relative energy (kJ/mol)
1	C2-C3-C4-N5 61°; C3-C4-N5-C6 79°; C4-N5-C6-O7 5°; N5-C6-C8-N9 18°; C6-C8-N9-H18 84°	0.00
2	C2-C3-C4-N5 61°; C3-C4-N5-C6 79°; C4-N5-C6-O7 6°; N5-C6-C8-N9 -11°; C6-C8-N9-H18 -85°	0.37
3	C2-C3-C4-N5 179°; C3-C4-N5-C6 79°; C4-N5-C6-O7 -1°; N5-C6-C8-N9 15°; C6-C8-N9-H18 87°	3.50